Bonds broken and formed (computed, gas phase, 298.15 K, bond dissociation enthalpies in kcal/mol, ±0.5 kcal/mol)

CC(=O)Nc1cnon1 + Br → CC(=O)Br + Nc1cnon1
Broken: C-N in CC(=O)Nc1cnon1 87.0, Br-H in Br 87.2
Formed: C-Br in CC(=O)Br 69.3, N-H in Nc1cnon1 94.7
ΔH = 174.2 - 164.0 = 10.2 kcal/mol